Calculated proton affinities of Oc1ccc(Br)s1 (gas phase, 298.15 K, from a machine-learned potential, ±1.8 kJ/mol)

ion formed: atom, proton affinity (kJ/mol)
[OH2+]c1ccc(Br)s1: O, 707